Reaction energies (computed, gas phase, 298.15 K, ±0.02 to 0.05 eV)

reaction	type	ΔH (eV)
O=C(CCl)n1ncnn1 + NO = ON=C(CCl)n1ncnn1 + O	oxime formation	-0.280
O=C(CCl)n1ncnn1 + O = O=C(CO)n1ncnn1 + Cl	exchange of chlorine for hydroxyl	0.050
O=C(CCl)n1ncnn1 + ClCl = O=C(CCl)n1nnc(Cl)n1 + Cl	chlorination of the aromatic ring	-1.057
O=C(CCl)n1ncnn1 + C = CCCl + O=Cn1ncnn1	exchange of groups with methane	0.154
O=C(CF)C1CC(F)Cc2ccccc21 + NO = ON=C(CF)C1CC(F)Cc2ccccc21 + O	oxime formation	-0.501
O=C(CF)C1CC(F)Cc2ccccc21 + CO = COC(O)(CF)C1CC(F)Cc2ccccc21	addition of methanol to the carbonyl group	-0.409
O=C(CF)C1CC(F)Cc2ccccc21 + [H][H] = OC(CF)C1CC(F)Cc2ccccc21	hydrogenation of the C=O bond	-0.735
O=C(CF)C1CC(F)Cc2ccccc21 + C#N = N#CC(O)(CF)C1CC(F)Cc2ccccc21	addition of hydrogen cyanide to the carbonyl group	-0.443
O=C(CF)Nc1ccc(C(=O)O)c2c1CCC(O)C2 + ClCl = O=C(CF)Nc1cc(Cl)c(C(=O)O)c2c1CCC(O)C2 + Cl	chlorination of the aromatic ring	-1.085
O=C(CF)Nc1ccc(C(=O)O)c2c1CCC(O)C2 + ClCl = O=C(CF)Nc1ccc(C(=O)O)c2c1CCC(O)(Cl)C2 + Cl	chlorination of a saturated carbon	-1.541
O=C(CF)Nc1ccc(C(=O)O)c2c1CCC(O)C2 + ClCl = O=C(O)c1ccc(NC(=O)C(F)Cl)c2c1CC(O)CC2 + Cl	chlorination of a saturated carbon	-1.172
O=C(CF)Nc1ccc(C(=O)O)c2c1CCC(O)C2 + O[N+](=O)[O-] = O=C(CF)Nc1cc([N+](=O)[O-])c(C(=O)O)c2c1CCC(O)C2 + O	nitration of the aromatic ring with nitric acid	-1.042
O=C(CF)Nc1nnsn1 + C = CCF + O=CNc1nnsn1	exchange of groups with methane	0.146
O=C(CF)Nc1nnsn1 + C = CC(=O)Nc1nnsn1 + CF	exchange of groups with methane	0.060
O=C(CF)Nc1nnsn1 + O = Nc1nnsn1 + O=C(O)CF	hydrolysis of the C(=O)-N bond	-0.039
O=C(CF)Nc1nnsn1 + ClCl = O=C(Nc1nnsn1)C(F)Cl + Cl	chlorination of a saturated carbon	-1.134
O=C(CF)n1cnnn1 + C = CC(=O)n1cnnn1 + CF	exchange of groups with methane	-0.073
O=C(CF)n1cnnn1 + NO = ON=C(CF)n1cnnn1 + O	oxime formation	-0.247
O=C(CF)n1cnnn1 + ClCl = O=C(C(F)Cl)n1cnnn1 + Cl	chlorination of a saturated carbon	-1.100
O=C(CF)n1cnnn1 + C = CCF + O=Cn1cnnn1	exchange of groups with methane	0.154
O=C(CO)C1CNCN1 + C = CC(=O)C1CNCN1 + CO	exchange of groups with methane	0.264
O=C(CO)C1CNCN1 + NO = OCC(=NO)C1CNCN1 + O	oxime formation	-0.326
O=C(CO)C1CNCN1 + [H][H] = OCC(O)C1CNCN1	hydrogenation of the C=O bond	-0.704
O=C(CO)C1CNCN1 + CN = CN=C(CO)C1CNCN1 + O	imine formation with methylamine	0.015
O=C(COC(F)(F)F)Nc1ccccn1 + ClCl = O=C(COC(F)(F)F)Nc1cccc(Cl)n1 + Cl	chlorination of the aromatic ring	-1.314
O=C(COC(F)(F)F)Nc1ccccn1 + O[N+](=O)[O-] = O=C(COC(F)(F)F)Nc1cc([N+](=O)[O-])ccn1 + O	nitration of the aromatic ring with nitric acid	-1.177
O=C(COC(F)(F)F)Nc1ccccn1 + C = CCOC(F)(F)F + O=CNc1ccccn1	exchange of groups with methane	0.231
O=C(COC(F)(F)F)Nc1ccccn1 + ClCl = O=C(Nc1ccccn1)C(Cl)OC(F)(F)F + Cl	chlorination of a saturated carbon	-1.067